**Isomers, calculated (gas phase, 298.15 K)**

**C8H10BrNO2 (±0.5 kcal/mol)**

isomer,ΔH relative to the lowest isomer listed (kcal/mol)
BrCOCOCc1ccncc1,25.7
NC(=O)CC[C@H](Br)c1ccco1,1.1
O=C1NC(=O)[C@H](C2CCC2)[C@H]1Br,0.0

**C8H18O4Si (±0.2 kcal/mol)**

isomer,ΔH relative to the lowest isomer listed (kcal/mol)
COC(=O)[C@H](O)[C@@H](O)C[Si](C)(C)C,0.0
COC(=O)[C@H](O)[C@H](O)C[Si](C)(C)C,0.3

**C11H15F3 (±0.2 kcal/mol)**

isomer,ΔH relative to the lowest isomer listed (kcal/mol)
FC(F)(F)[C@H]1C=CCC[C@@H]1C1CCC1,0.0
FC(F)(F)[C@H]1C=CCC[C@H]1C1CCC1,1.7

**C6H7FO (±0.4 kcal/mol)**

isomer,ΔH relative to the lowest isomer listed (kcal/mol)
C#CC/C=C/[C@H](O)F,22.4
O/C=C/C=C/C=C\F,6.9
FCC=C=C[C@H]1CO1,41.9
CC(=O)C=C=CCF,10.6
C=C[C@H](C=O)/C=C\F,9.9
C=C/C=C/C(=O)CF,0.0
O=CC=C=CCCF,15.4
C#C/C=C(\O)CCF,18.4
C#CCC(=O)CCF,15.7
C=CCCC(F)=C=O,21.6
O=C/C=C/C=C/CF,1.1
CC#C/C=C(\O)CF,16.8

**C11H21FO (±0.6 kcal/mol)**

isomer,ΔH relative to the lowest isomer listed (kcal/mol)
CC(C)(C)OCC1(F)CCCCC1,0.0
CC[C@H](F)C(C)(C)[C@H]1CCCOC1,10.7

**C10H11NO2 (±0.6 kcal/mol)**

isomer,ΔH relative to the lowest isomer listed (kcal/mol)
O=C1[C@H](O)CC[C@H]1c1ccncc1,2.6
N#CCOCOCc1ccccc1,24.6
COc1ccc([C@H]2CNC2=O)cc1,14.2
C#CC[C@H]1C(=O)NC(=O)[C@@H]1C(=C)C,23.0
COc1ccc(C2=NCCO2)cc1,12.7
C=C[C@H](Nc1ccccc1)C(=O)O,0.0
C#CCOCOCc1ccncc1,63.5
Cc1ccc([C@H]2NC(=O)[C@H]2O)cc1,4.0
COc1ccc(COCC#N)cc1,27.0
CC#CCOC(=N)Cc1ccco1,57.0
C#CC[C@H]1C(=O)NC(=O)[C@@H]1CC=C,24.9
COCOCc1ccc(C#N)cc1,21.2